# Computed deprotonation enthalpies (gas phase, 298.15 K, ±0.02 eV)

## Nc1ccc(N2C=CC=CC2)cc1

{"ion_formed": "[NH-]c1ccc(N2C=CC=CC2)cc1", "atom": "N", "deprotonation_enthalpy_ev": 15.733}

## OCCN1C=CC=CC1

{"ion_formed": "[O-]CCN1C=CC=CC1", "atom": "O", "deprotonation_enthalpy_ev": 16.014}

## C#CC1C=CC(Br)C=C1

{"ion_formed": "[C-]#CC1C=CC(Br)C=C1", "atom": "C", "deprotonation_enthalpy_ev": 16.090}